Distorted molecules: computed forces (eV/Å, ±0.009) and positions (Å); atoms in the order of the SMILES, hydrogens last

N[C@@H](CO)COc1ccccc1

Energy above the relaxed shape: 0.526 eV

atom,Fx (eV/Å),Fy (eV/Å),Fz (eV/Å),x (Å),y (Å),z (Å)
N1,-0.044,-0.006,0.017,-2.667,0.918,0.456
C2,-0.010,-0.006,0.028,-1.680,0.632,1.497
C3,0.028,0.001,-0.021,-2.361,-0.225,2.556
O4,-0.013,-0.020,0.043,-2.931,-1.383,1.986
C5,0.316,0.060,-0.323,-0.522,-0.114,0.875
O6,1.681,-0.711,-1.234,0.059,0.749,-0.091
C7,-5.535,2.918,3.736,1.202,0.208,-0.898
C8,1.728,-2.589,-0.309,1.627,-1.021,-0.671
C9,0.355,-0.532,-0.063,2.693,-1.417,-1.478
C10,-0.003,-0.033,0.022,3.231,-0.559,-2.423
C11,0.246,0.310,-0.398,2.695,0.720,-2.565
C12,1.455,0.708,-1.725,1.636,1.129,-1.773
H13,0.042,-0.002,-0.006,-2.200,1.287,-0.362
H14,0.005,-0.001,0.002,-3.321,1.623,0.771
H15,0.000,-0.005,-0.010,-1.285,1.536,1.975
H16,-0.014,0.008,-0.009,-1.640,-0.550,3.307
H17,-0.014,0.003,0.008,-3.124,0.376,3.062
H18,0.001,0.016,-0.027,-3.339,-1.082,1.166
H19,-0.029,-0.039,0.081,0.213,-0.371,1.642
H20,-0.050,-0.052,0.045,-0.879,-1.030,0.400
H21,-0.125,0.219,0.000,1.226,-1.707,0.058
H22,0.057,-0.005,-0.051,3.099,-2.412,-1.356
H23,-0.014,0.002,0.011,4.057,-0.877,-3.043
H24,0.046,-0.037,-0.022,3.105,1.402,-3.298
H25,-0.111,-0.204,0.202,1.210,2.118,-1.868

Bond to hydrogen, length, relaxed length, force on H away from its neighbour:
N1–H13 1.012 1.012 0.024
N1–H14 1.012 1.012 -0.003
C2–H15 1.096 1.096 -0.008
C3–H16 1.091 1.091 -0.018
C3–H17 1.095 1.095 0.015
O4–H18 0.964 0.964 0.028
C5–H19 1.093 1.093 0.047
C5–H20 1.092 1.092 0.040
C8–H21 1.078 1.078 -0.093
C9–H22 1.082 1.082 0.020
C10–H23 1.081 1.081 -0.018
C11–H24 1.082 1.082 0.009
C12–H25 1.081 1.081 -0.161

CC(=O)OCC(=O)CCl

Energy above the relaxed shape: 6.754 eV

atom,Fx (eV/Å),Fy (eV/Å),Fz (eV/Å),x (Å),y (Å),z (Å)
C1,0.767,-10.565,3.093,-1.099,-2.353,1.145
C2,11.938,8.944,-7.398,-0.455,-1.481,0.471
O3,-7.659,-0.121,0.508,0.943,-1.423,0.354
O4,2.161,0.782,-1.481,-1.242,-0.575,-0.175
C5,11.432,-8.105,11.079,-0.484,0.468,-1.074
C6,2.565,0.280,-12.374,0.331,1.387,0.092
O7,-3.761,-0.301,11.972,0.049,1.433,1.143
C8,-12.630,7.056,0.575,1.493,2.311,-0.414
Cl9,0.052,0.813,-1.233,1.019,2.764,-2.020
H10,-1.247,-1.009,-1.170,-1.824,-2.840,0.583
H11,-1.909,1.533,-0.730,-0.305,-3.144,1.540
H12,-2.819,2.371,4.817,-1.572,-1.992,1.904
H13,-0.095,-0.578,0.432,0.249,0.039,-1.754
H14,-11.304,7.663,-7.497,-1.089,0.885,-1.518
H15,12.489,-9.272,-1.096,2.151,1.762,-0.477
H16,0.022,0.509,0.505,1.634,3.154,0.214

Bond to hydrogen, length, relaxed length, force on H away from its neighbour:
C1–H10 1.039 1.087 1.977
C1–H11 1.188 1.084 -2.539
C1–H12 0.964 1.087 6.061
C5–H13 1.088 1.089 -0.106
C5–H14 0.859 1.088 15.565
C8–H15 0.859 1.089 15.568
C8–H16 1.061 1.083 0.707

CCNC(=O)NN(C)C

Energy above the relaxed shape: 1.719 eV

atom,Fx (eV/Å),Fy (eV/Å),Fz (eV/Å),x (Å),y (Å),z (Å)
C1,-1.640,2.171,-1.597,-1.741,-2.633,0.416
C2,-0.176,-1.055,0.837,-0.327,-2.539,-0.087
N3,0.776,-0.860,3.082,0.087,-1.161,-0.170
C4,-2.550,-1.358,-8.361,0.618,-0.482,0.966
O5,0.467,-3.718,8.535,0.639,-0.967,1.983
N6,1.349,4.969,0.460,1.034,0.726,0.700
N7,-1.372,2.042,-0.149,0.625,1.358,-0.473
C8,6.907,2.128,1.298,-0.674,2.187,-0.177
C9,0.339,0.121,-0.805,1.696,2.262,-0.940
H10,0.793,-0.305,0.719,-2.429,-2.096,-0.314
H11,0.276,-0.063,0.370,-1.918,-2.149,1.365
H12,-0.253,-1.746,0.372,-2.140,-3.599,0.398
H13,0.474,0.694,0.467,-0.309,-3.074,-1.061
H14,0.183,0.763,-0.831,0.259,-3.135,0.658
H15,0.152,1.265,-2.710,0.149,-0.702,-0.998
H16,0.226,-0.947,-0.875,1.024,1.359,1.536
H17,-1.129,1.002,-2.565,-0.881,2.695,-1.033
H18,-3.259,-2.584,1.539,-1.344,1.560,0.181
H19,-0.743,-1.568,-0.707,-0.355,3.038,0.558
H20,-0.407,-1.125,-0.449,2.005,3.091,-0.222
H21,-0.777,0.979,0.292,2.571,1.595,-1.185
H22,0.364,-0.805,1.073,1.351,2.791,-1.884

Bond to hydrogen, length, relaxed length, force on H away from its neighbour:
C1–H10 1.138 1.089 -1.085
C1–H11 1.080 1.088 0.252
C1–H12 1.045 1.090 1.704
C2–H13 1.111 1.089 -0.736
C2–H14 1.120 1.088 -0.863
N3–H15 0.949 1.005 2.987
N6–H16 1.049 1.015 -1.271
C8–H17 1.017 1.089 2.890
C8–H18 0.985 1.088 4.421
C8–H19 1.169 1.098 -1.789
C9–H20 1.139 1.097 -1.212
C9–H21 1.127 1.085 -1.246
C9–H22 1.136 1.089 -1.377

C=C[C@@H]1C=CC2=CC=C[C@H]21

Energy above the relaxed shape: 10.063 eV

atom,Fx (eV/Å),Fy (eV/Å),Fz (eV/Å),x (Å),y (Å),z (Å)
C1,-9.217,16.138,12.313,0.308,2.969,1.052
C2,12.246,-21.467,-14.833,0.677,2.084,0.497
C3,3.222,2.855,-8.742,0.502,0.446,0.705
C4,5.466,18.700,7.782,1.652,-0.532,0.777
C5,-0.099,-13.145,-3.306,1.256,-1.589,0.478
C6,-6.891,-5.486,-3.527,0.180,-1.533,-0.319
C7,8.074,-0.466,2.236,-0.945,-2.515,-0.677
C8,-12.818,0.151,-3.113,-1.776,-1.614,-1.154
C9,4.981,0.940,0.126,-1.827,-0.263,-0.965
C10,2.300,5.239,3.334,-0.341,-0.270,-0.719
H11,0.867,2.344,-0.788,0.549,3.961,1.057
H12,-1.035,-0.127,1.397,-0.460,2.802,1.755
H13,-0.951,0.594,0.934,1.494,2.123,-0.313
H14,-5.932,-0.604,7.710,-0.048,0.611,1.424
H15,-1.551,-2.652,-1.926,2.525,0.060,1.424
H16,0.644,-2.032,0.360,1.885,-2.413,0.505
H17,-0.819,2.030,0.050,-0.829,-3.650,-0.672
H18,2.214,-0.315,0.152,-2.885,-1.935,-1.468
H19,-0.032,-2.096,-0.219,-2.311,0.730,-1.193
H20,-0.672,-0.603,0.058,0.305,0.316,-1.416

Bond to hydrogen, length, relaxed length, force on H away from its neighbour:
C1–H11 1.021 1.081 2.479
C1–H12 1.054 1.083 1.705
C2–H13 1.151 1.086 -1.312
C3–H14 0.920 1.095 9.462
C4–H15 1.237 1.082 -3.370
C5–H16 1.037 1.079 2.015
C7–H17 1.141 1.078 -2.103
C8–H18 1.196 1.080 -2.008
C9–H19 1.128 1.079 -1.787
C10–H20 1.116 1.099 -0.742